**Computed conformers of O=C([SiH3])Cc1ccccc1 (isolated molecules, atoms numbered as in the SMILES, hydrogens last, ±0.1 kcal/mol)**

| conformer | shape | relative energy (kcal/mol) |
| --- | --- | --- |
| 1 | O1-C2-C4-C5 -121°; C2-C4-C5-C6 -108° | 0.00 |
| 2 | O1-C2-C4-C5 120°; C2-C4-C5-C6 106° | 0.04 |
| 3 | O1-C2-C4-C5 6°; C2-C4-C5-C6 -81° | 1.80 |
| 4 | O1-C2-C4-C5 5°; C2-C4-C5-C6 109° | 1.87 |